# Computed electron affinities of radicals (gas phase, 298.15 K, ±0.5 kcal/mol)

radical: anion; electron affinity (kcal/mol)
CC(=O)[CH]SCC1CC1: CC(=O)[CH-]SCC1CC1; 43.7
[CH2]C(=O)CSCC1CC1: [CH2-]C(=O)CSCC1CC1; 48.7